Calculated tautomers (gas phase, 298.15 K, machine-learned potential, ±2 kJ/mol):

| tautomer A | tautomer B | ΔH (A to B) (kJ/mol) | ΔG (A to B) (kJ/mol) |
| --- | --- | --- | --- |
| CC(O)=NC=CC(O)=CC1CC1 | CC(=O)NC=CC(=O)CC1CC1 | -106.2 | -106.0 |
| CC(=O)N=CCC(O)=CC1CC1 | CC(=O)NC=CC(=O)CC1CC1 | -100.2 | -99.7 |
| C=C(O)N=CCC(=O)CC1CC1 | CC(=O)NC=CC(=O)CC1CC1 | -129.8 | -130.9 |
| CC(=O)N=CC=C(O)CC1CC1 | CC(=O)NC=CC(=O)CC1CC1 | -43.1 | -45.6 |
| C=C(O)N=CC(=O)CCCF | CC(=O)NCC(=O)C=CCF | -88.8 | -92.9 |
| C=C(O)NCC(=O)C=CCF | CC(=O)NCC(=O)C=CCF | -109.1 | -113.3 |
| C=C(O)NC=C(O)C=CCF | CC(=O)NCC(=O)C=CCF | -131.7 | -138.0 |
| CC(O)=NCC(=O)C=CCF | CC(=O)NCC(=O)C=CCF | -58.5 | -65.9 |
| C=C(O)N=CC(=O)CCc1ccc(C)cc1 | CC(=O)NCC(=O)C=Cc1ccc(C)cc1 | -109.4 | -112.7 |
| C=C(O)NC=C(O)C=Cc1ccc(C)cc1 | CC(=O)NCC(=O)C=Cc1ccc(C)cc1 | -132.6 | -135.2 |
| CC(O)=NCC(=O)C=Cc1ccc(C)cc1 | CC(=O)NCC(=O)C=Cc1ccc(C)cc1 | -56.2 | -63.3 |
| C=C(O)NCC(=O)C=Cc1ccc(C)cc1 | CC(=O)NCC(=O)C=Cc1ccc(C)cc1 | -105.2 | -108.7 |
| CC(O)=NC=C(O)C=Cc1ccc(Cl)cc1 | CC(=O)NCC(=O)C=Cc1ccc(Cl)cc1 | -58.9 | -62.1 |
| C=C(O)N=CC(O)=CCc1ccc(Cl)cc1 | CC(=O)NCC(=O)C=Cc1ccc(Cl)cc1 | -112.2 | -119.1 |
| C=C(O)NCC(=O)C=Cc1ccc(Cl)cc1 | CC(=O)NCC(=O)C=Cc1ccc(Cl)cc1 | -105.4 | -109.0 |
| C=C(O)NC=C(O)C=Cc1ccc(Cl)cc1 | CC(=O)NCC(=O)C=Cc1ccc(Cl)cc1 | -143.3 | -145.9 |
| C=C(O)OC=CC(O)=C[SiH3] | CC(=O)OC=CC(=O)C[SiH3] | -148.9 | -151.9 |
| C=C(O)OC=CC(=O)C[SiH3] | CC(=O)OC=CC(=O)C[SiH3] | -110.1 | -112.4 |
| CC(=O)OC=CC(O)=C[SiH3] | CC(=O)OC=CC(=O)C[SiH3] | -34.0 | -34.9 |
| CC(=O)OC=C(O)C=CS(C)(=O)=O | CC(=O)OCC(=O)C=CS(C)(=O)=O | -14.6 | -14.3 |
| C=C(O)OC=C(O)C=CS(C)(=O)=O | CC(=O)OCC(=O)C=CS(C)(=O)=O | -128.2 | -129.5 |
| C=C(O)OCC(=O)C=CS(C)(=O)=O | CC(=O)OCC(=O)C=CS(C)(=O)=O | -114.8 | -115.1 |